**Conformers of CC(=O)N[C@H]1CC[C@H]2NCCC[C@@H]2N[C@@H]2NCC[C@@H]21, calculated (gas phase, atoms numbered as in the SMILES, hydrogens last, from a machine-learned potential, ±0.004 eV)**

conformer: shape | ΔE (eV)
1: C1-C2-N4-C5 -176°; C2-N4-C5-C6 -64°; C7 on C8 equatorial; N14 on C13 equatorial | 0.000
2: C1-C2-N4-C5 -180°; C2-N4-C5-C6 71°; C7 on C8 equatorial; N14 on C13 equatorial | 0.005
3: C1-C2-N4-C5 -2°; C2-N4-C5-C6 122°; C7 on C8 equatorial; N14 on C13 equatorial | 0.061
4: C1-C2-N4-C5 -178°; C2-N4-C5-C6 73°; C7 on C8 equatorial; N14 on C13 equatorial | 0.094